Geometry and vibrations (computed, gas phase, Å, at the energy minimum)

CC(=O)OCOS(=O)(=O)c1ccccc1, C9H10O5S:

Harmonic vibrations (cm^-1): 27, 43, 61, 80, 83, 111, 163, 178, 209, 275, 315, 336, 344, 404, 411, 465, 481, 540, 582, 598, 617, 622, 696, 701, 723, 768, 786, 841, 864, 950, 998, 1008, 1015, 1016, 1025, 1046, 1074, 1099, 1106, 1125, 1173, 1177, 1198, 1224, 1250, 1326, 1336, 1349, 1409, 1430, 1452, 1478, 1482, 1485, 1502, 1518, 1633, 1637, 1829, 3061, 3123, 3137, 3182, 3189, 3200, 3200, 3206, 3214, 3220
Zero-point energy: 493 kJ/mol
Entropy at 298.15 K (vibrations below 60 cm^-1 counted as 60): 499.5 J/(mol K)
Rotational constants (GHz): 0.645, 0.616, 0.405

25
CC(=O)OCOS(=O)(=O)c1ccccc1 C9H10O5S
H -1.982 0.523 0.275
C 0.769 0.358 1.664
C -0.065 2.574 1.208
S 2.164 -1.108 -0.160
C -2.563 -0.137 -0.369
H -3.192 0.444 -1.033
C 0.095 1.502 2.080
C 0.450 2.513 -0.085
H 1.554 1.321 -1.503
H -0.590 3.460 1.536
H 0.899 -0.491 2.319
C 1.284 0.316 0.376
H 0.323 3.347 -0.760
O 2.181 -2.062 0.897
C 0.146 -2.499 -0.997
O -0.867 -1.764 -0.358
O 1.246 -1.665 -1.337
H 0.460 -3.260 -0.292
H -0.197 -2.900 -1.944
O 3.350 -0.691 -0.814
C -1.623 -0.971 -1.178
H -0.304 1.554 3.083
C 1.136 1.382 -0.508
O -1.508 -0.971 -2.370
H -3.169 -0.776 0.270

COC(=O)COS(=O)(=O)c1ccccc1, C9H10O5S:

Harmonic vibrations (cm^-1): 33, 44, 53, 62, 91, 148, 182, 188, 196, 262, 294, 320, 343, 356, 407, 424, 481, 536, 577, 587, 605, 622, 690, 702, 733, 767, 805, 865, 870, 951, 999, 1015, 1017, 1030, 1045, 1067, 1075, 1100, 1124, 1177, 1186, 1198, 1222, 1223, 1291, 1326, 1334, 1348, 1384, 1434, 1479, 1482, 1486, 1495, 1503, 1517, 1632, 1637, 1799, 3067, 3091, 3152, 3152, 3185, 3188, 3200, 3207, 3215, 3218
Zero-point energy: 493 kJ/mol
Entropy at 298.15 K (vibrations below 60 cm^-1 counted as 60): 500.0 J/(mol K)
Rotational constants (GHz): 0.676, 0.602, 0.416

25
COC(=O)COS(=O)(=O)c1ccccc1 C9H10O5S
H -2.785 0.605 1.097
C 0.378 -1.347 2.363
C -2.042 1.372 0.913
H 1.126 1.769 -2.121
H 2.316 0.336 0.140
H -1.265 1.346 1.673
C 1.343 -0.463 1.893
C -0.375 -2.109 1.472
H 1.929 0.121 2.587
O 2.283 -0.279 -2.302
H -0.738 -2.569 -0.605
H -1.115 -2.803 1.843
H -0.448 2.091 -2.867
O -0.123 0.139 -2.470
O 0.641 -2.091 -2.745
C 0.070 1.508 -2.109
H 0.216 -1.449 3.426
C 0.797 -1.095 -0.352
C -0.509 1.877 -0.758
S 1.020 -0.898 -2.082
O -1.481 1.058 -0.369
C 1.561 -0.334 0.525
O -0.134 2.845 -0.148
H -2.497 2.358 0.893
C -0.170 -1.986 0.105

COC(=O)c1cccc(S(=O)(=O)OC)c1, C9H10O5S:

Harmonic vibrations (cm^-1): 19, 45, 60, 86, 99, 113, 145, 158, 199, 209, 231, 278, 322, 328, 350, 382, 433, 484, 495, 529, 554, 632, 678, 692, 758, 768, 800, 837, 879, 947, 971, 1010, 1015, 1017, 1034, 1106, 1117, 1161, 1183, 1184, 1187, 1201, 1220, 1228, 1302, 1339, 1341, 1400, 1456, 1472, 1480, 1497, 1502, 1508, 1516, 1517, 1630, 1648, 1782, 3065, 3069, 3152, 3154, 3185, 3186, 3200, 3213, 3220, 3230
Zero-point energy: 492 kJ/mol
Entropy at 298.15 K (vibrations below 60 cm^-1 counted as 60): 514.5 J/(mol K)
Rotational constants (GHz): 1.021, 0.307, 0.258

25
COC(=O)c1cccc(S(=O)(=O)OC)c1 C9H10O5S
H 0.211 3.213 -3.500
H -0.547 1.941 -4.499
C -1.837 -1.383 -1.000
H -2.289 -3.097 0.206
H 1.235 1.357 4.435
H 2.187 -0.151 4.431
O -0.350 1.579 -2.465
C -1.250 0.594 -2.362
C 1.847 0.694 3.837
H -0.344 -2.749 1.725
O 2.711 -0.057 1.072
C -0.541 -2.073 0.906
C -0.583 2.478 -3.556
H 2.693 1.231 3.415
C 0.309 -0.995 0.687
H -2.669 -1.513 -1.677
O -2.183 0.457 -3.114
O 0.981 0.233 2.778
O 1.975 -1.977 2.429
S 1.675 -0.757 1.756
C -1.621 -2.262 0.052
H -1.556 2.950 -3.450
H 0.803 0.706 -0.527
C 0.116 -0.110 -0.366
C -0.971 -0.310 -1.212

COCc1cccc(S(=O)(=O)OC)c1, C9H12O4S:

Harmonic vibrations (cm^-1): 14, 28, 69, 79, 102, 121, 171, 180, 228, 252, 260, 296, 318, 336, 362, 408, 444, 487, 530, 582, 603, 630, 702, 719, 798, 807, 907, 936, 946, 996, 1004, 1015, 1034, 1055, 1112, 1121, 1161, 1186, 1187, 1188, 1205, 1216, 1231, 1253, 1259, 1317, 1341, 1420, 1427, 1465, 1475, 1481, 1500, 1504, 1511, 1514, 1516, 1525, 1632, 1652, 2975, 2998, 3016, 3055, 3056, 3146, 3147, 3178, 3184, 3202, 3212, 3216
Zero-point energy: 540 kJ/mol
Entropy at 298.15 K (vibrations below 60 cm^-1 counted as 60): 501.0 J/(mol K)
Rotational constants (GHz): 0.984, 0.392, 0.322

26
COCc1cccc(S(=O)(=O)OC)c1 C9H12O4S
C 1.283 -2.181 -1.168
C 1.176 -1.070 -1.989
S 0.631 1.552 -2.464
H -1.124 -0.713 4.347
H -1.920 2.530 -1.843
H 1.375 -1.129 -3.049
C 1.023 -2.069 0.197
H -0.262 0.838 4.224
H -1.914 0.794 -1.423
H 1.563 -3.136 -1.588
H -1.999 0.752 3.850
H 0.363 -1.706 2.699
C -1.053 0.223 3.785
C 0.410 -0.715 2.232
C 0.563 0.274 -0.061
H 0.293 1.234 0.354
O 0.583 2.718 -1.646
C 0.669 -0.849 0.760
C 0.811 0.149 -1.420
O -0.796 1.317 -3.101
H -2.797 1.356 -2.863
H 1.096 -2.945 0.830
O 1.532 1.440 -3.553
C -1.929 1.518 -2.237
O -0.804 -0.022 2.418
H 1.228 -0.161 2.711

COS(=O)(=O)c1cccc(-c2ccc(N)cc2)c1, C13H13NO3S:

Harmonic vibrations (cm^-1): 21, 44, 60, 78, 83, 121, 156, 173, 214, 237, 262, 291, 299, 320, 333, 360, 392, 417, 438, 460, 489, 530, 546, 568, 602, 610, 618, 653, 691, 708, 739, 774, 810, 822, 831, 843, 857, 934, 942, 960, 975, 1003, 1013, 1029, 1058, 1062, 1092, 1110, 1128, 1148, 1188, 1189, 1204, 1205, 1220, 1286, 1313, 1314, 1329, 1341, 1362, 1424, 1443, 1475, 1477, 1503, 1511, 1514, 1565, 1616, 1632, 1646, 1657, 1675, 3054, 3146, 3171, 3173, 3183, 3186, 3189, 3191, 3201, 3206, 3216, 3572, 3676
Zero-point energy: 635 kJ/mol
Entropy at 298.15 K (vibrations below 60 cm^-1 counted as 60): 538.7 J/(mol K)
Rotational constants (GHz): 0.873, 0.180, 0.165

31
COS(=O)(=O)c1cccc(-c2ccc(N)cc2)c1 C13H13NO3S
H -1.132 -0.221 4.476
O 2.030 0.368 -4.513
C 3.106 0.027 -0.301
C -0.292 0.577 1.277
S 1.016 -0.207 -3.706
C 0.159 -2.601 -3.335
H 3.544 -0.258 -2.396
H 0.189 -2.515 -2.249
H -1.483 1.834 0.005
C 2.784 -0.104 -1.643
H -0.820 -2.319 -3.710
C 1.445 -0.015 -2.013
H -0.586 0.255 -1.412
C -0.216 0.016 2.554
C -1.404 1.368 0.978
C -2.400 1.592 1.915
C 0.765 0.339 0.275
N -3.290 1.293 4.151
H -4.191 1.540 3.778
C 0.441 0.201 -1.079
H -3.366 0.599 4.874
H 2.381 0.379 1.683
C -1.210 0.232 3.496
H 0.413 -3.610 -3.635
H 0.619 -0.622 2.810
C 2.109 0.248 0.645
O 1.171 -1.765 -3.925
C -2.319 1.024 3.188
H 4.139 -0.024 0.012
H -3.244 2.222 1.664
O -0.356 0.145 -3.863

COS(=O)(=O)c1cccc(C#N)c1, C8H7NO3S:

Harmonic vibrations (cm^-1): 20, 58, 85, 113, 142, 146, 201, 226, 298, 321, 350, 382, 462, 464, 507, 525, 563, 605, 635, 694, 710, 786, 818, 874, 934, 956, 1011, 1014, 1032, 1110, 1123, 1184, 1189, 1198, 1210, 1243, 1302, 1339, 1404, 1454, 1472, 1502, 1512, 1517, 1623, 1647, 2286, 3067, 3157, 3190, 3203, 3214, 3219, 3223
Zero-point energy: 374 kJ/mol
Entropy at 298.15 K (vibrations below 60 cm^-1 counted as 60): 460.0 J/(mol K)
Rotational constants (GHz): 1.450, 0.437, 0.380

20
COS(=O)(=O)c1cccc(C#N)c1 C8H7NO3S
O -1.295 -0.462 -2.391
C 1.770 1.855 -0.401
H -1.063 0.234 1.693
C 0.529 1.868 3.107
C -0.265 0.682 1.120
O -0.460 -2.039 -0.716
H -2.080 -3.348 -0.764
H -1.186 -3.173 -2.304
O -2.472 -0.729 -0.242
C -1.101 -3.233 -1.222
H 0.935 0.750 -2.057
C 1.659 2.145 0.952
H 2.550 2.316 -0.988
S -1.260 -0.704 -0.988
N 0.447 2.118 4.235
C 0.642 1.561 1.710
C 0.874 0.980 -1.004
C -0.127 0.401 -0.232
H 2.351 2.825 1.427
H -0.448 -4.047 -0.934